## Conformers (calculated, gas phase, atoms numbered as in the SMILES, hydrogens last, ±0.004 eV)

### CC(=O)[C@@H]1O[C@@H]1N(C)CN

conformer: shape, ΔE (eV)
1: C1-C2-C4-O5 -7°; O5-C6-N7-C8 -160°; C6-N7-C9-N10 64°; N7-C9-N10-H21 -65°, 0.000
2: C1-C2-C4-O5 -7°; O5-C6-N7-C8 -158°; C6-N7-C9-N10 -168°; N7-C9-N10-H21 -68°, 0.000
3: C1-C2-C4-O5 -7°; O5-C6-N7-C8 80°; C6-N7-C9-N10 -63°; N7-C9-N10-H21 143°, 0.003
4: C1-C2-C4-O5 -7°; O5-C6-N7-C8 -158°; C6-N7-C9-N10 64°; N7-C9-N10-H21 93°, 0.004
5: C1-C2-C4-O5 -3°; O5-C6-N7-C8 62°; C6-N7-C9-N10 54°; N7-C9-N10-H21 64°, 0.041

### CC(=O)[C@@H]1O[C@H]1N(C)CN

1: C1-C2-C4-O5 13°; O5-C6-N7-C8 51°; C6-N7-C9-N10 72°; N7-C9-N10-H21 -53°, 0.000
2: C1-C2-C4-O5 13°; O5-C6-N7-C8 49°; C6-N7-C9-N10 -156°; N7-C9-N10-H21 -72°, 0.049
3: C1-C2-C4-O5 7°; O5-C6-N7-C8 -76°; C6-N7-C9-N10 -69°; N7-C9-N10-H21 67°, 0.088
4: C1-C2-C4-O5 12°; O5-C6-N7-C8 -81°; C6-N7-C9-N10 -168°; N7-C9-N10-H21 70°, 0.125

### CC(=O)[C@@H]1O[C@@H]2[C@@H](C[C@H]2NN)[C@@H]1O[C@@H](C)C(C)(C)C

1: C1-C2-C4-O5 14°; C8-C9-N10-N11 -74°; C9-N10-N11-H30 -83°; C7-C12-O13-C14 88°; C12-O13-C14-C15 85°, 0.000
2: C1-C2-C4-O5 13°; C8-C9-N10-N11 -64°; C9-N10-N11-H30 31°; C7-C12-O13-C14 86°; C12-O13-C14-C15 84°, 0.027
3: C1-C2-C4-O5 9°; C8-C9-N10-N11 -78°; C9-N10-N11-H30 86°; C7-C12-O13-C14 141°; C12-O13-C14-C15 138°, 0.058
4: C1-C2-C4-O5 13°; C8-C9-N10-N11 45°; C9-N10-N11-H30 86°; C7-C12-O13-C14 88°; C12-O13-C14-C15 85°, 0.071
5: C1-C2-C4-O5 -147°; C8-C9-N10-N11 -77°; C9-N10-N11-H30 -32°; C7-C12-O13-C14 63°; C12-O13-C14-C15 80°, 0.141